**Deprotonation enthalpies (calculated, gas phase, 298.15 K, ±0.6 kcal/mol)**

COC(=O)N1CCOC(N)C1:

{"ion_formed": "COC(=O)N1CCOC([NH-])C1", "atom": "N", "deprotonation_enthalpy_kcal_per_mol": 379.2}

COC(=O)N1CCOC(NC(C)=O)C1:

{"ion_formed": "COC(=O)N1CCOC([N-]C(C)=O)C1", "atom": "N", "deprotonation_enthalpy_kcal_per_mol": 349.7}
{"ion_formed": "[CH2-]C(=O)NC1CN(C(=O)OC)CCO1", "atom": "C", "deprotonation_enthalpy_kcal_per_mol": 369.5}

COC(=O)N1CCOC([N+](=O)[O-])C1:

{"ion_formed": "COC(=O)N1CCO[C-]([N+](=O)[O-])C1", "atom": "C", "deprotonation_enthalpy_kcal_per_mol": 353.3}